## Computed binding of pairs of molecules (isolated molecules, best geometry found, against the relaxed molecules far apart, ±0.004 eV)

{"pair": "C[C@@H](C=O)N=O with methane (C)", "binding_energy_ev": 0.059}
{"pair": "C=C[C@@H](C)C#N with methyl formate (COC=O)", "binding_energy_ev": 0.212}
{"pair": "2-hydroxypyridine (Oc1ccccn1) with hydrazine (NN)", "binding_energy_ev": 0.525}

16
C[C@@H](C=O)N=O and C, binding energy 0.059 eV
C 0.30 -1.86 0.28
C 0.49 -0.96 -0.91
C -0.75 -0.15 -1.27
O -1.85 -0.41 -0.86
N 1.61 0.00 -0.68
O 1.94 0.58 -1.68
H 1.19 -2.44 0.47
H 0.08 -1.26 1.17
H -0.54 -2.53 0.12
H 0.75 -1.51 -1.82
H -0.56 0.70 -1.95
C -0.53 1.97 1.43
H 0.44 1.54 1.20
H -0.92 2.49 0.56
H -1.23 1.17 1.70
H -0.43 2.66 2.25

21
C=C[C@@H](C)C#N and COC=O, binding energy 0.212 eV
C -1.86 -1.42 0.81
C -0.69 -1.37 1.43
C 0.22 -0.17 1.36
C 0.46 0.44 2.75
C 1.51 -0.55 0.75
N 2.52 -0.84 0.27
H -2.50 -2.29 0.90
H -2.20 -0.60 0.19
H -0.34 -2.20 2.03
H -0.22 0.57 0.70
H 0.89 -0.30 3.42
H -0.49 0.78 3.16
H 1.15 1.28 2.69
C 1.15 0.44 -2.59
O 0.06 1.04 -3.33
C -1.00 1.35 -2.60
O -1.12 1.17 -1.41
H 1.49 1.11 -1.81
H 0.82 -0.50 -2.15
H 1.93 0.27 -3.32
H -1.77 1.79 -3.23

18
Oc1ccccn1 and NN, binding energy 0.525 eV
O 0.22 -1.26 1.22
C -0.07 -0.97 -0.05
C -0.33 -2.03 -0.92
C -0.64 -1.73 -2.23
C -0.68 -0.40 -2.64
C -0.41 0.57 -1.70
N -0.11 0.31 -0.42
H 0.36 -0.43 1.74
H -0.29 -3.04 -0.55
H -0.84 -2.53 -2.94
H -0.92 -0.13 -3.66
H -0.43 1.62 -1.97
N 0.57 1.03 2.72
N 1.12 2.02 1.83
H 1.21 0.94 3.50
H -0.33 1.32 3.09
H 0.75 1.78 0.91
H 0.80 2.94 2.08